Interaction energies, calculated (isolated molecules, molecules kept rigid in the shapes that they have in contact, zero with the same shapes far apart, ±0.4 kJ/mol)

**C[C@@H](Br)CO and chlorobenzene, Clc1ccccc1, C···Cl**

distance (Å): interaction energy (kJ/mol)
- 3.62: -14.8
- 3.82: -21.7
- 4.02: -23.4
- 4.22: -22.3
- 4.42: -20.2
- 4.72: -16.4
- 5.02: -13.0
- 5.52: -8.6
- 6.02: -5.7
- 7.02: -2.7
- 8.02: -1.4
- 10.02: -0.5

**C=NOC(C)=O and furan, c1ccoc1, C···O**

- 2.60: -7.5
- 2.80: -16.3
- 3.00: -18.3
- 3.20: -17.2
- 3.40: -15.1
- 3.70: -11.7
- 4.00: -8.8
- 4.50: -5.4
- 5.00: -3.4
- 6.00: -1.5
- 7.00: -0.8
- 9.00: -0.3

**O=COCCCl and chlorobenzene, Clc1ccccc1, H···Cl**

- 2.49: -11.9
- 2.69: -20.6
- 2.89: -22.6
- 3.09: -21.5
- 3.29: -19.2
- 3.59: -15.2
- 3.89: -11.7
- 4.39: -7.6
- 4.89: -5.0
- 5.89: -2.4
- 6.89: -1.3
- 8.89: -0.5